Conformers of CCCC(=N)CCO, computed (isolated molecules, atoms numbered as in the SMILES, hydrogens last, machine-learned potential, ±0.1 kcal/mol)

conformer: shape | relative energy (kcal/mol)
- 1: C1-C2-C3-C4 -60°; C2-C3-C4-N5 121°; C3-C4-C6-C7 -168°; C4-C6-C7-O8 -65°; C6-C7-O8-H21 63°; hydrogen bond O8-H···N5 2.06 Å | 0.00
- 2: C1-C2-C3-C4 179°; C2-C3-C4-N5 98°; C3-C4-C6-C7 167°; C4-C6-C7-O8 64°; C6-C7-O8-H21 -62°; hydrogen bond O8-H···N5 2.06 Å | 0.39
- 3: C1-C2-C3-C4 -177°; C2-C3-C4-N5 117°; C3-C4-C6-C7 -168°; C4-C6-C7-O8 -65°; C6-C7-O8-H21 62°; hydrogen bond O8-H···N5 2.07 Å | 0.39
- 4: C1-C2-C3-C4 -61°; C2-C3-C4-N5 -67°; C3-C4-C6-C7 -180°; C4-C6-C7-O8 61°; C6-C7-O8-H21 -65°; hydrogen bond O8-H···N5 2.11 Å | 0.89
- 5: C1-C2-C3-C4 61°; C2-C3-C4-N5 71°; C3-C4-C6-C7 171°; C4-C6-C7-O8 63°; C6-C7-O8-H21 -63°; hydrogen bond O8-H···N5 2.09 Å | 0.95